**Calculated proton affinities (gas phase, 298.15 K, machine-learned potential, ±0.5 kcal/mol)**

COCNC(=O)OCC(N)=O

ion formed: atom, proton affinity (kcal/mol)
- COCNC(=[OH+])OCC(N)=O: O, 216.8
- COCNC(=O)OCC(N)=[OH+]: O, 216.7

COCNC(=O)OCC=O

- COCNC(=[OH+])OCC=O: O, 210.2
- C[OH+]CNC(=O)OCC=O: O, 205.8

COCNC(=O)OCCl

- COCNC(=[OH+])OCCl: O, 198.7